Calculated geometry (gas phase, Å, at the energy minimum):

C=CC(C=C)C[C@H](C=C)C(N)=O, C10H15NO:

27
C10H15NO
C -1.3184 0.0996 0.0691
H -0.1907 1.9358 0.2088
H 3.7332 0.3840 0.4353
N 3.5589 1.0065 -0.3300
C 1.2161 0.3512 -0.1489
H -4.6125 1.0892 -0.6050
H -1.1714 -0.1821 1.1177
C -2.6042 0.8798 -0.0230
H -1.1941 -2.5475 0.8218
C -0.1505 1.0009 -0.3566
O 2.0692 1.9782 -1.7155
H -1.2861 -3.2590 -0.8830
H 1.9686 -1.2651 2.8536
H -2.5720 1.8726 0.4146
C -3.7364 0.4578 -0.5838
H -3.8182 -0.5253 -1.0264
H 4.3144 1.5091 -0.7574
C 2.3041 1.2070 -0.8056
H 1.4264 0.9341 1.9682
C 1.7869 -1.1208 1.7981
C 1.4903 0.0799 1.3001
H 1.2377 -0.6047 -0.6826
H -1.4233 -1.0192 -1.8239
C -1.3457 -1.1549 -0.7490
C -1.2698 -2.3861 -0.2461
H 1.8409 -1.9914 1.1570
H -0.2534 1.2705 -1.4074

Rotational constants (GHz): 1.372, 0.556, 0.462

C=CC(C=C)C[C@H](C=C)CC(=O)O, C11H16O2:

29
C11H16O2
C 1.3932 -0.3076 -1.8240
C -0.3274 -1.0320 3.5656
H -2.1685 4.0242 -1.5690
C 0.2237 0.3790 -1.1715
H 0.8433 2.4393 -1.4969
O -1.2746 3.7106 -1.7555
H -1.2264 -1.6061 3.3898
C 2.5740 -0.5794 -1.2700
H 0.1211 1.6906 -2.8996
H -0.0640 -0.8170 4.5910
O -2.2625 1.8067 -1.1164
H -0.6753 -0.1965 -1.4076
H 1.2417 -0.5754 -2.8653
H 2.7968 -0.3437 -0.2386
C 0.3244 0.4981 0.3458
H 3.3561 -1.0558 -1.8429
C 0.0521 1.7574 -1.8107
H -2.0198 -0.8278 1.0598
H -0.5024 -3.2988 0.0684
C -1.3435 -2.6638 0.3157
H 0.9484 -1.5253 0.7206
H 1.3367 -0.0428 2.7893
H -0.4669 1.1623 0.7012
C 0.1830 -0.8384 1.0940
H -2.3340 -3.0534 0.1296
H 1.2731 0.9703 0.6166
C -1.2821 2.3837 -1.5082
C 0.4392 -0.6101 2.5611
C -1.1593 -1.4483 0.8277

Rotational constants (GHz): 0.961, 0.483, 0.410

C=CC(C=C)C[C@H](C=C)COC, C11H18O:

30
C11H18O
H 1.8656 0.8283 -1.7801
H 0.8000 0.9098 3.2322
H -2.1287 0.2534 -0.4426
H -1.0301 2.0784 4.2814
H 1.2667 -0.5556 -2.7145
C -1.2145 1.4071 3.4552
H -0.2238 -1.1733 -0.8357
C 0.1331 1.6089 -3.5477
H -2.1894 -1.1879 2.2624
C -0.3281 -0.1808 1.6929
C -2.5017 -0.3216 0.3943
H 2.7444 -0.9672 -0.0595
H -0.7610 2.1739 -3.7945
C 1.7930 -1.4558 -0.2539
O -0.1178 0.9261 -2.3422
C 0.3481 0.4458 0.4714
H 0.7688 -3.2952 -0.2985
C -0.2114 0.7542 2.8699
C 1.7031 -2.7784 -0.1204
H -0.2776 1.2492 0.0830
H 2.5553 -3.3749 0.1722
H -2.2364 1.2926 3.1209
C -1.7507 -0.6061 1.4581
H 0.9771 2.2977 -3.4426
H -3.5227 -0.6715 0.3357
H 0.2392 -1.0830 1.9540
H 0.3527 0.9085 -4.3594
H 1.2885 0.9085 0.7874
C 1.0000 0.1678 -1.9347
C 0.6579 -0.5591 -0.6445

Rotational constants (GHz): 1.063, 0.568, 0.460

C=CC(C=C)C[C@H](C=C)NC(C)=O, C11H17NO:

30
C11H17NO
C -0.8569 0.7352 -0.5084
H 2.9838 -0.1469 3.6382
N -1.3689 -0.5780 -0.1779
H -3.6454 0.4636 -0.6011
H -1.9641 -0.6619 0.6271
C -1.6990 -2.9733 -0.3611
C 2.4614 -0.3465 2.7139
H -3.9883 2.2545 -0.8908
H -2.3285 -3.3825 -1.1480
H 2.1882 -1.3731 2.5069
H -1.6264 2.7518 -0.8712
C -1.9617 1.7321 -0.7181
H 0.3248 2.2785 0.4279
C 0.1165 1.2150 0.5723
C 2.2915 0.8763 -0.5984
H 2.7639 1.8487 -0.4882
C -1.0614 -1.7042 -0.8728
H -0.3663 1.1146 1.5483
H -2.2967 -2.8244 0.5356
C -3.2664 1.4677 -0.7303
H 1.2135 -0.6315 0.4443
H -0.3058 0.6126 -1.4437
C 2.4712 0.1790 -1.7191
C 2.1715 0.6286 1.8549
H 1.9922 -0.7799 -1.8671
C 1.4404 0.4313 0.5593
H 3.0865 0.5653 -2.5194
H -0.9134 -3.6961 -0.1555
H 2.4674 1.6482 2.0861
O -0.3235 -1.7050 -1.8436

Rotational constants (GHz): 0.881, 0.536, 0.470